## Computed bond dissociation enthalpies (isolated molecules, 298.15 K, some bonds left out, machine-learned potential, ±2 kJ/mol)

### CN=Cc1ccc(Cl)cc1

bond  radicals formed             bond dissociation enthalpy (kJ/mol)
C-N   [CH3] + [N]=Cc1ccc(Cl)cc1   321
C-C   [CH]=NC + Clc1cc[c]cc1      445
C-Cl  CN=Cc1cc[c]cc1 + [Cl]       406
C-H   [CH2]N=Cc1ccc(Cl)cc1 + [H]  353
C-H   CN=[C]c1ccc(Cl)cc1 + [H]    411
C-H   CN=Cc1[c]cc(Cl)cc1 + [H]    474
C-H   CN=Cc1c[c]c(Cl)cc1 + [H]    480

### CN=Cc1ccc(F)cc1

bond  radicals formed            bond dissociation enthalpy (kJ/mol)
C-N   [CH3] + [N]=Cc1ccc(F)cc1   320
C-C   [CH]=NC + Fc1cc[c]cc1      446
C-F   CN=Cc1cc[c]cc1 + [F]       530
C-H   [CH2]N=Cc1ccc(F)cc1 + [H]  354
C-H   CN=[C]c1ccc(F)cc1 + [H]    411
C-H   CN=Cc1[c]cc(F)cc1 + [H]    474
C-H   CN=Cc1c[c]c(F)cc1 + [H]    483

### CN=Cc1ccc(N)cc1

bond  radicals formed            bond dissociation enthalpy (kJ/mol)
C-N   [CH3] + [N]=Cc1ccc(N)cc1   317
C-C   [CH]=NC + Nc1cc[c]cc1      450
C-N   CN=Cc1cc[c]cc1 + [NH2]     439
C-H   [CH2]N=Cc1ccc(N)cc1 + [H]  352
C-H   CN=[C]c1ccc(N)cc1 + [H]    409
C-H   CN=Cc1[c]cc(N)cc1 + [H]    478
C-H   CN=Cc1c[c]c(N)cc1 + [H]    473
N-H   CN=Cc1ccc([NH])cc1 + [H]   377

### CN=Cc1ccccc1

bond  radicals formed         bond dissociation enthalpy (kJ/mol)
C-N   [CH3] + [N]=Cc1ccccc1   319
C-C   [CH]=NC + [c]1ccccc1    442
C-H   [CH2]N=Cc1ccccc1 + [H]  353
C-H   CN=[C]c1ccccc1 + [H]    411
C-H   CN=Cc1[c]cccc1 + [H]    473
C-H   CN=Cc1c[c]ccc1 + [H]    471
C-H   CN=Cc1cc[c]cc1 + [H]    472

### CN=Cc1ccncc1

bond  radicals formed         bond dissociation enthalpy (kJ/mol)
C-N   [CH3] + [N]=Cc1ccncc1   322
C-C   [CH]=NC + [c]1ccncc1    437
C-H   [CH2]N=Cc1ccncc1 + [H]  353
C-H   CN=[C]c1ccncc1 + [H]    409
C-H   CN=Cc1[c]cncc1 + [H]    481
C-H   CN=Cc1c[c]ncc1 + [H]    449

### COC(=O)C=NCB(O)O

bond  radicals formed             bond dissociation enthalpy (kJ/mol)
C-O   C[O] + O=[C]C=NCB(O)O       419
C-C   CO[C]=O + [CH]=NCB(O)O      373
C-N   COC(=O)C=[N] + [CH2]B(O)O   308
C-B   [CH2]N=CC(=O)OC + O[B]O     380
B-O   COC(=O)C=NC[B]O + [OH]      633
C-H   [CH2]OC(=O)C=NCB(O)O + [H]  416
C-H   COC(=O)[C]=NCB(O)O + [H]    409
C-H   COC(=O)C=N[CH]B(O)O + [H]   346
O-H   COC(=O)C=NCB([O])O + [H]    488

### COC(=O)C=NCCC#N

bond  radicals formed             bond dissociation enthalpy (kJ/mol)
C-O   [CH3] + N#CCCN=CC([O])=O    373
C-O   C[O] + N#CCCN=C[C]=O        421
C-C   CO[C]=O + [CH]=NCCC#N       374
C-N   COC(=O)C=[N] + [CH2]CC#N    322
C-C   [CH2]N=CC(=O)OC + [CH2]C#N  286
C-C   [CH2]CN=CC(=O)OC + [C]#N    506
C-H   [CH2]OC(=O)C=NCCC#N + [H]   416
C-H   COC(=O)[C]=NCCC#N + [H]     409
C-H   COC(=O)C=N[CH]CC#N + [H]    353
C-H   COC(=O)C=NC[CH]C#N + [H]    394

### COC(=O)C=NCN

bond  radicals formed          bond dissociation enthalpy (kJ/mol)
C-O   C[O] + NCN=C[C]=O        418
C-C   CO[C]=O + [CH]=NCN       368
C-N   COC(=O)C=[N] + [CH2]N    297
C-N   [CH2]N=CC(=O)OC + [NH2]  306
C-H   [CH2]OC(=O)C=NCN + [H]   415
C-H   COC(=O)[C]=NCN + [H]     401
C-H   COC(=O)C=N[CH]N + [H]    285
N-H   COC(=O)C=NC[NH] + [H]    423